Reaction energies, computed (gas phase, 298.15 K, machine-learned potential, ±3 kJ/mol)

| reaction | type | reaction enthalpy (kJ/mol) | ΔG (kJ/mol) | log10 K |
| --- | --- | --- | --- | --- |
| COC(=O)CN(C)C(=O)CCl + ClCl = COC(=O)CN(C)C(=O)C(Cl)Cl + Cl | chlorination of a saturated carbon | -100.9 | -96.9 | 17.0 |
| COC(=O)CN(C)C(=O)CCl + O = CNCC(=O)OC + O=C(O)CCl | hydrolysis of the C(=O)-N bond | 29.9 | 21.1 | -3.7 |
| COC(=O)CN(C)C(=O)CCl + C = CCl + COC(=O)CN(C)C(C)=O | exchange of groups with methane | 1.6 | -4.9 | 0.9 |
| COC(=O)CN(C)C(=O)CCl + C = CCCl + COC(=O)CN(C)C=O | exchange of groups with methane | 11.5 | 1.8 | -0.3 |
| COC(=O)CN(C)C(=O)CCl + O = CN(CC(=O)O)C(=O)CCl + CO | hydrolysis of the C(=O)-O bond | 21.7 | 15.7 | -2.7 |
| COC(=O)CN(C)C(=O)CCl + O = COC(=O)CN(C)C(=O)CO + Cl | exchange of chlorine for hydroxyl | 2.7 | 6.0 | -1.1 |
| COC(=O)CN(C)C(=O)CCl + ClCl = CN(CC(=O)OCCl)C(=O)CCl + Cl | chlorination of a saturated carbon | -113.7 | -110.9 | 19.4 |
| COC(=O)CN(C)C(=O)CNC(C)=O + O = CC(=O)NCC(=O)O + CNCC(=O)OC | hydrolysis of the C(=O)-N bond | 31.3 | 21.3 | -3.7 |
| COC(=O)CN(C)C(=O)CNC(C)=O + O = CC(=O)NCC(=O)N(C)CC(=O)O + CO | hydrolysis of the C(=O)-O bond | 21.8 | 16.1 | -2.8 |
| COC(=O)CN(C)C(=O)CNC(C)=O + ClCl = CC(=O)NCC(=O)N(C)CC(=O)OCCl + Cl | chlorination of a saturated carbon | -109.5 | -106.9 | 18.7 |
| COC(=O)CN(C)C(=O)CNC(C)=O + C = CC + COC(=O)CN(C)C(=O)CNC=O | exchange of groups with methane | 37.2 | 36.1 | -6.3 |
| COC(=O)CN(C)C(=O)CNC(C)=O + ClCl = COC(=O)CN(C)C(=O)C(Cl)NC(C)=O + Cl | chlorination of a saturated carbon | -117.0 | -113.2 | 19.8 |
| COC(=O)CN(C)C(=O)CNC(C)=O + C = CCN(C)C(=O)CNC(C)=O + COC=O | exchange of groups with methane | 35.6 | 23.8 | -4.2 |
| COC(=O)CN(C)C(=O)CNC(C)=O + O = CC(=O)O + COC(=O)CN(C)C(=O)CN | hydrolysis of the C(=O)-N bond | 30.0 | 22.3 | -3.9 |
| COC(=O)CN(C)C(=O)CO + C = CO + COC(=O)CN(C)C(C)=O | exchange of groups with methane | 29.8 | 19.2 | -3.4 |
| COC(=O)CN(C)C(=O)CO + C = CCO + COC(=O)CN(C)C=O | exchange of groups with methane | 35.6 | 24.5 | -4.3 |
| COC(=O)CN(C)C(=O)CO + ClCl = COC(=O)CN(CCl)C(=O)CO + Cl | chlorination of a saturated carbon | -123.2 | -120.5 | 21.1 |
| COC(=O)CN(C)C(=O)CO + ClCl = COC(=O)C(Cl)N(C)C(=O)CO + Cl | chlorination of a saturated carbon | -100.8 | -98.6 | 17.3 |
| COC(=O)CN(C)C(=O)CO + O = CN(CC(=O)O)C(=O)CO + CO | hydrolysis of the C(=O)-O bond | 21.9 | 16.4 | -2.9 |
| COC(=O)CN(C)C(=O)CO + O = CNCC(=O)OC + O=C(O)CO | hydrolysis of the C(=O)-N bond | 30.9 | 22.2 | -3.9 |
| COC(=O)CN(C)C(=O)CO = COC(=O)CN(C)C(=O)C=O + [H][H] | loss of hydrogen from the alcohol | 103.5 | 63.8 | -11.2 |
| COC(=O)CN(C)C(=O)C[N+](=O)[O-] + C = CC[N+](=O)[O-] + COC(=O)CN(C)C=O | exchange of groups with methane | 2.9 | -8.3 | 1.5 |
| COC(=O)CN(C)C(=O)C[N+](=O)[O-] + O = CNCC(=O)OC + O=C(O)C[N+](=O)[O-] | hydrolysis of the C(=O)-N bond | 28.7 | 19.5 | -3.4 |
| COC(=O)CN(C)C(=O)C[N+](=O)[O-] + O = CN(CC(=O)O)C(=O)C[N+](=O)[O-] + CO | hydrolysis of the C(=O)-O bond | 22.5 | 16.8 | -2.9 |
| COC(=O)CN(C)C(=O)C[N+](=O)[O-] + ClCl = COC(=O)CN(C)C(=O)C(Cl)[N+](=O)[O-] + Cl | chlorination of a saturated carbon | -93.3 | -89.2 | 15.6 |
| COC(=O)CN(C)C(=O)C[N+](=O)[O-] + ClCl = COC(=O)C(Cl)N(C)C(=O)C[N+](=O)[O-] + Cl | chlorination of a saturated carbon | -105.4 | -104.0 | 18.2 |
| COC(=O)CN(C)C(=O)C[N+](=O)[O-] + 3 [H][H] = COC(=O)CN(C)C(=O)CN + 2 O | reduction of the nitro group with hydrogen | -455.6 | -443.1 | 77.6 |
| COC(=O)CN(C)C(=O)C[N+](=O)[O-] + C = COC(=O)CN(C)C(C)=O + C[N+](=O)[O-] | exchange of groups with methane | -7.0 | -19.6 | 3.4 |
| COC(=O)CN(C)C(=O)Cc1ccccc1 + O = CN(CC(=O)O)C(=O)Cc1ccccc1 + CO | hydrolysis of the C(=O)-O bond | 21.7 | 17.6 | -3.1 |
| COC(=O)CN(C)C(=O)Cc1ccccc1 + ClCl = CN(CC(=O)OCCl)C(=O)Cc1ccccc1 + Cl | chlorination of a saturated carbon | -115.7 | -110.3 | 19.3 |
| COC(=O)CN(C)C(=O)Cc1ccccc1 + O[N+](=O)[O-] = COC(=O)CN(C)C(=O)Cc1ccc([N+](=O)[O-])cc1 + O | nitration of the aromatic ring with nitric acid | -129.8 | -122.6 | 21.5 |
| COC(=O)CN(C)C(=O)Cc1ccccc1 + O[N+](=O)[O-] = COC(=O)CN(C)C(=O)Cc1cccc([N+](=O)[O-])c1 + O | nitration of the aromatic ring with nitric acid | -126.2 | -119.5 | 20.9 |
| COC(=O)CN(C)C(=O)Cc1ccccc1 + ClCl = COC(=O)CN(C)C(=O)Cc1ccc(Cl)cc1 + Cl | chlorination of the aromatic ring | -124.2 | -120.9 | 21.2 |
| COC(=O)CN(C)C(=O)Cc1ccccc1 + ClCl = COC(=O)CN(C)C(=O)Cc1ccccc1Cl + Cl | chlorination of the aromatic ring | -122.5 | -120.0 | 21.0 |
| COC(=O)CN(C)C(=O)Cc1ccccc1 + C = CCc1ccccc1 + COC(=O)CN(C)C=O | exchange of groups with methane | 29.7 | 15.7 | -2.7 |
| COC(=O)CN(C)C(=O)Cc1ccccc1 + O = CNCC(=O)OC + O=C(O)Cc1ccccc1 | hydrolysis of the C(=O)-N bond | 28.7 | 17.4 | -3.0 |
| COCC(=O)N(C)CBr + C = CCOC + CN(C=O)CBr | exchange of groups with methane | 20.4 | 10.8 | -1.9 |
| COCC(=O)N(C)CBr + ClCl = COCC(=O)N(C)C(Cl)Br + Cl | chlorination of a saturated carbon | -103.5 | -99.8 | 17.5 |
| COCC(=O)N(C)CBr + ClCl = COCC(=O)N(CCl)CBr + Cl | chlorination of a saturated carbon | -119.5 | -115.8 | 20.3 |
| COCC(=O)N(C)CBr + N = COCC(=O)N(C)CN + Br | exchange of bromine for amino | 15.8 | 18.3 | -3.2 |
| COCC(=O)N(C)CBr + O = CNCBr + COCC(=O)O | hydrolysis of the C(=O)-N bond | 13.0 | 6.2 | -1.1 |
| COCC(=O)N(C)CBr + Cl = COCC(=O)N(C)CCl + Br | exchange of bromine for chlorine | 10.3 | 9.9 | -1.7 |
| COCC(=O)N(C)CBr + C = CC(=O)N(C)CBr + COC | exchange of groups with methane | 11.9 | 4.7 | -0.8 |